## Calculated conformers (isolated molecules, atoms numbered as in the SMILES, hydrogens last, ±0.4 kJ/mol)

### O=C(O)COC(=O)CC1CC1

conformer	shape	relative energy (kJ/mol)
1	O1-C2-O3-H12 1°; O1-C2-C4-O5 -4°; C2-C4-O5-C6 -73°; C4-O5-C6-O7 -7°; O5-C6-C8-C9 162°	0.00
2	O1-C2-O3-H12 0°; O1-C2-C4-O5 5°; C2-C4-O5-C6 74°; C4-O5-C6-O7 5°; O5-C6-C8-C9 176°	0.11
3	O1-C2-O3-H12 1°; O1-C2-C4-O5 -2°; C2-C4-O5-C6 -75°; C4-O5-C6-O7 -6°; O5-C6-C8-C9 -172°	0.15
4	O1-C2-O3-H12 1°; O1-C2-C4-O5 -5°; C2-C4-O5-C6 -74°; C4-O5-C6-O7 -6°; O5-C6-C8-C9 -78°	0.36
5	O1-C2-O3-H12 0°; O1-C2-C4-O5 -9°; C2-C4-O5-C6 -75°; C4-O5-C6-O7 0°; O5-C6-C8-C9 -107°	2.67

### O=C(O)COC(=O)CCO

conformer	shape	relative energy (kJ/mol)
1	O1-C2-O3-H11 0°; O1-C2-C4-O5 4°; C2-C4-O5-C6 73°; C4-O5-C6-O7 6°; O5-C6-C8-C9 -167°; hydrogen bond O10-H···O7 2.15 Å	0.00
2	O1-C2-O3-H11 -2°; O1-C2-C4-O5 171°; C2-C4-O5-C6 -72°; C4-O5-C6-O7 -4°; O5-C6-C8-C9 -95°	7.56
3	O1-C2-O3-H11 0°; O1-C2-C4-O5 3°; C2-C4-O5-C6 -176°; C4-O5-C6-O7 1°; O5-C6-C8-C9 -172°; hydrogen bond O10-H···O7 2.17 Å	7.83
4	O1-C2-O3-H11 0°; O1-C2-C4-O5 -4°; C2-C4-O5-C6 -74°; C4-O5-C6-O7 -5°; O5-C6-C8-C9 148°	8.73
5	O1-C2-O3-H11 1°; O1-C2-C4-O5 -6°; C2-C4-O5-C6 -73°; C4-O5-C6-O7 -4°; O5-C6-C8-C9 -176°	10.22

### O=C(O)COC(=O)CF

conformer	shape	relative energy (kJ/mol)
1	O1-C2-O3-H10 1°; O1-C2-C4-O5 -4°; C2-C4-O5-C6 -73°; C4-O5-C6-O7 -7°; O5-C6-C8-F9 174°	0.00
2	O1-C2-O3-H10 -1°; O1-C2-C4-O5 3°; C2-C4-O5-C6 73°; C4-O5-C6-O7 4°; O5-C6-C8-F9 -13°	1.28
3	O1-C2-O3-H10 -3°; O1-C2-C4-O5 169°; C2-C4-O5-C6 -70°; C4-O5-C6-O7 -2°; O5-C6-C8-F9 178°	4.36
4	O1-C2-O3-H10 0°; O1-C2-C4-O5 0°; C2-C4-O5-C6 179°; C4-O5-C6-O7 0°; O5-C6-C8-F9 -179°	8.08
5	O1-C2-O3-H10 0°; O1-C2-C4-O5 1°; C2-C4-O5-C6 -180°; C4-O5-C6-O7 0°; O5-C6-C8-F9 -1°	11.43

### O=C(O)COC(=O)COc1ccccc1

conformer	shape	relative energy (kJ/mol)
1	O1-C2-O3-H16 1°; O1-C2-C4-O5 -2°; C2-C4-O5-C6 -73°; C4-O5-C6-O7 -8°; O5-C6-C8-O9 -175°	0.00
2	O1-C2-O3-H16 0°; O1-C2-C4-O5 0°; C2-C4-O5-C6 -74°; C4-O5-C6-O7 -5°; O5-C6-C8-O9 1°	1.65
3	O1-C2-O3-H16 1°; O1-C2-C4-O5 -2°; C2-C4-O5-C6 -74°; C4-O5-C6-O7 -8°; O5-C6-C8-O9 167°	3.79
4	O1-C2-O3-H16 -3°; O1-C2-C4-O5 170°; C2-C4-O5-C6 -71°; C4-O5-C6-O7 -1°; O5-C6-C8-O9 -173°	6.09
5	O1-C2-O3-H16 0°; O1-C2-C4-O5 -5°; C2-C4-O5-C6 -73°; C4-O5-C6-O7 -6°; O5-C6-C8-O9 174°	7.12

### O=C(O)COC(=O)C[SiH3]

conformer	shape	relative energy (kJ/mol)
1	O1-C2-O3-H10 1°; O1-C2-C4-O5 -3°; C2-C4-O5-C6 -71°; C4-O5-C6-O7 -9°; O5-C6-C8-Si9 -82°	0.00
2	O1-C2-O3-H10 0°; O1-C2-C4-O5 6°; C2-C4-O5-C6 74°; C4-O5-C6-O7 4°; O5-C6-C8-Si9 -88°	3.63
3	O1-C2-O3-H10 -2°; O1-C2-C4-O5 172°; C2-C4-O5-C6 -70°; C4-O5-C6-O7 -4°; O5-C6-C8-Si9 -82°	4.67

### O=CCC(=O)OCC1CC1

conformer	shape	relative energy (kJ/mol)
1	O1-C2-C3-C4 139°; C2-C3-C4-O5 12°; C3-C4-O6-C7 -177°; C4-O6-C7-C8 92°; O6-C7-C8-C9 -86°	0.00
2	O1-C2-C3-C4 -140°; C2-C3-C4-O5 -12°; C3-C4-O6-C7 178°; C4-O6-C7-C8 -77°; O6-C7-C8-C9 -76°	0.31
3	O1-C2-C3-C4 -136°; C2-C3-C4-O5 2°; C3-C4-O6-C7 -178°; C4-O6-C7-C8 78°; O6-C7-C8-C9 146°	0.46
4	O1-C2-C3-C4 -138°; C2-C3-C4-O5 -8°; C3-C4-O6-C7 -179°; C4-O6-C7-C8 -179°; O6-C7-C8-C9 82°	1.24
5	O1-C2-C3-C4 0°; C2-C3-C4-O5 -93°; C3-C4-O6-C7 -174°; C4-O6-C7-C8 78°; O6-C7-C8-C9 146°	1.69